Bond dissociation enthalpies (calculated, gas phase, 298.15 K, ±0.5 kcal/mol)

O=C(CC1CC1)OCO

| bond | radicals formed | bond dissociation enthalpy (kcal/mol) |
| --- | --- | --- |
| C-H | O=C(CC1[CH]C1)OCO + hydrogen atom ([H]) | 108.9 |
| O-H | [O]COC(=O)CC1CC1 + hydrogen atom ([H]) | 107.4 |
| C-H | O=C(C[C]1CC1)OCO + hydrogen atom ([H]) | 107.0 |
| C-O | [CH2]OC(=O)CC1CC1 + hydroxyl radical ([OH]) | 100.6 |
| C-O | O=[C]CC1CC1 + [O]CO | 99.1 |
| C-H | O=C(CC1CC1)O[CH]O + hydrogen atom ([H]) | 98.0 |
| C-C | [CH2]C(=O)OCO + [CH]1CC1 | 94.7 |
| C-O | [O]C(=O)CC1CC1 + [CH2]O | 92.8 |
| C-C | O=[C]OCO + [CH2]C1CC1 | 91.6 |
| C-H | O=C([CH]C1CC1)OCO + hydrogen atom ([H]) | 89.9 |

NS(=O)(=O)C1CSCO1

| bond | radicals formed | bond dissociation enthalpy (kcal/mol) |
| --- | --- | --- |
| N-H | [NH]S(=O)(=O)C1CSCO1 + hydrogen atom ([H]) | 109.0 |
| C-H | NS(=O)(=O)[C]1CSCO1 + hydrogen atom ([H]) | 95.6 |
| C-H | NS(=O)(=O)C1CS[CH]O1 + hydrogen atom ([H]) | 93.1 |
| C-H | NS(=O)(=O)C1[CH]SCO1 + hydrogen atom ([H]) | 90.7 |
| N-S | amino radical ([NH2]) + O=[S](=O)C1CSCO1 | 77.0 |
| C-S | N[S](=O)=O + [CH]1CSCO1 | 68.7 |